## Electron affinities of radicals, computed (isolated molecules, 298.15 K, ±0.019 eV)

radical: anion; electron affinity (eV)
- COC1CCS[N]1: COC1CCS[N-]1; 0.993
- COC1C[N]CC1Cl: COC1C[N-]CC1Cl; 1.123
- COC1C[N]CN1: COC1C[N-]CN1; 0.889
- COC1CNC[N]1: COC1CNC[N-]1; 1.392
- COC1C[N]CNC1: COC1C[N-]CNC1; 1.151
- COC1C[N]NC1: COC1C[N-]NC1; 0.212
- COC1[N]CCN1: COC1[N-]CCN1; 1.234